One bond to hydrogen stretched or pressed: computed positions (Å) and forces (eV/Å, ±0.009); atoms in the order of the SMILES, hydrogens last

| molecule | bond | relaxed length (Å) | length (Å) | force on H, away from its neighbour (eV/Å) | energy above the relaxed shape (eV) |
| --- | --- | --- | --- | --- | --- |
| N#C[C@@H]([SiH3])CCN | Si4–H9 | 1.467 | 1.760 | -2.962 | 0.540 |

**N#C[C@@H]([SiH3])CCN**

| atom | x (Å) | y (Å) | z (Å) | Fx (eV/Å) | Fy (eV/Å) | Fz (eV/Å) |
| --- | --- | --- | --- | --- | --- | --- |
| N1 | 0.541 | -2.605 | -1.541 | 0.010 | -0.019 | -0.005 |
| C2 | 0.772 | -1.537 | -1.158 | 0.001 | 0.002 | 0.010 |
| C3 | 1.004 | -0.192 | -0.645 | -0.087 | -0.031 | -0.006 |
| Si4 | -0.112 | 1.034 | -1.595 | -2.502 | -0.993 | -0.570 |
| C5 | 0.903 | -0.173 | 0.890 | -0.006 | 0.006 | 0.008 |
| C6 | -0.488 | -0.518 | 1.387 | -0.002 | 0.003 | 0.001 |
| N7 | -1.429 | 0.486 | 0.892 | 0.010 | 0.008 | 0.034 |
| H8 | 2.021 | 0.088 | -0.931 | 0.000 | 0.026 | -0.022 |
| H9 | -1.710 | 0.406 | -1.984 | 2.700 | 1.066 | 0.594 |
| H10 | -0.141 | 2.331 | -0.897 | -0.061 | -0.037 | -0.017 |
| H11 | 0.602 | 1.239 | -2.878 | -0.091 | -0.034 | 0.002 |
| H12 | 1.174 | 0.827 | 1.237 | 0.004 | 0.004 | 0.000 |
| H13 | 1.629 | -0.870 | 1.311 | -0.001 | -0.001 | -0.005 |
| H14 | -0.478 | -0.608 | 2.477 | 0.000 | -0.002 | -0.001 |
| H15 | -0.785 | -1.487 | 0.984 | -0.004 | 0.000 | -0.002 |
| H16 | -1.389 | 1.325 | 1.457 | 0.004 | -0.006 | 0.008 |
| H17 | -2.381 | 0.149 | 0.927 | 0.027 | 0.011 | -0.030 |